Bond dissociation enthalpy by substituent, computed (isolated molecules, 298.15 K, from a machine-learned potential, ±0.5 kcal/mol)

substituent,molecule,product,bond dissociation enthalpy (kcal/mol)
amino,CC(=O)OCNC(=O)NCN,CC(=O)OC[N]C(=O)NCN + [H],103.9
ethyl,CCCNC(=O)NCOC(C)=O,CCCNC(=O)[N]COC(C)=O + [H],105.4
H,CNC(=O)NCOC(C)=O,CNC(=O)[N]COC(C)=O + [H],105.4
ethynyl,C#CCNC(=O)NCOC(C)=O,C#CCNC(=O)[N]COC(C)=O + [H],106.1
bromo,CC(=O)OCNC(=O)NCBr,CC(=O)OC[N]C(=O)NCBr + [H],107.3
methylsulfonyl,CC(=O)OCNC(=O)NCS(C)(=O)=O,CC(=O)OC[N]C(=O)NCS(C)(=O)=O + [H],107.6
carboxy,CC(=O)OCNC(=O)NCC(=O)O,CC(=O)OC[N]C(=O)NCC(=O)O + [H],108.4
chloro,CC(=O)OCNC(=O)NCCl,CC(=O)OC[N]C(=O)NCCl + [H],108.6